# Bonds broken and formed (computed, isolated molecules, 298.15 K, bond dissociation enthalpies in kJ/mol, machine-learned potential, ±2 kJ/mol)

C[N+](C)([O-])CCBr + CCl → C + C[N+](C)([O-])C(Cl)CBr; broken H-C in C[N+](C)([O-])CCBr 409, C-Cl in CCl 350; formed H-C in C 438, C-Cl in C[N+](C)([O-])C(Cl)CBr 339; ΔH 759 - 777 = -18 kJ/mol

C[N+](C)([O-])CCC(F)F + O → C[N+](C)([O-])CCO + FCF; broken C-C in C[N+](C)([O-])CCC(F)F 403, O-H in O 496; formed C-O in C[N+](C)([O-])CCO 416, C-H in FCF 425; ΔH 899 - 841 = 58 kJ/mol

C[N+](C)([O-])CCCCO + N → NCO + CCC[N+](C)(C)[O-]; broken C-C in C[N+](C)([O-])CCCCO 383, N-H in N 449; formed C-N in NCO 369, C-H in CCC[N+](C)(C)[O-] 423; ΔH 832 - 792 = 40 kJ/mol

C[N+](C)([O-])CCCO + CCl → CC(O)CC[N+](C)(C)[O-] + Cl; broken C-H in C[N+](C)([O-])CCCO 390, C-Cl in CCl 350; formed C-C in CC(O)CC[N+](C)(C)[O-] 357, H-Cl in Cl 431; ΔH 740 - 788 = -48 kJ/mol